Conformers, calculated (gas phase, atoms numbered as in the SMILES, hydrogens last, from a machine-learned potential, ±0.004 eV):

**C=C[C@]1(B(O)O)CCOc2ccoc21**

conformer: shape | relative energy (eV)
1: C1-C2-C3-B4 -123°; C2-C3-B4-O5 105°; C3-B4-O5-H18 0°; C3-B4-O6-H19 178° | 0.000
2: C1-C2-C3-B4 -8°; C2-C3-B4-O5 -87°; C3-B4-O5-H18 179°; C3-B4-O6-H19 3° | 0.097
3: C1-C2-C3-B4 -63°; C2-C3-B4-O5 -12°; C3-B4-O5-H18 6°; C3-B4-O6-H19 -7° | 0.220
4: C1-C2-C3-B4 106°; C2-C3-B4-O5 -82°; C3-B4-O5-H18 4°; C3-B4-O6-H19 2° | 0.230

**Nc1ccc(/C=N\OC(=O)CC(=O)O)cc1**

1: H17-N1-C2-C3 -159°; C4-C5-C6-N7 3°; C6-N7-O8-C9 -179°; N7-O8-C9-O10 -179°; O8-C9-C11-C12 179°; hydrogen bond O14-H···O10 1.73 Å | 0.000
2: H17-N1-C2-C3 159°; C4-C5-C6-N7 -3°; C6-N7-O8-C9 177°; N7-O8-C9-O10 179°; O8-C9-C11-C12 -66° | 0.009
3: H17-N1-C2-C3 159°; C4-C5-C6-N7 179°; C6-N7-O8-C9 179°; N7-O8-C9-O10 -180°; O8-C9-C11-C12 -62° | 0.015

**O=C(CC1CCCCC1)n1nnc2c1CCO2**

1: O1-C2-C3-C4 102°; C2-C3-C4-C5 179°; O1-C2-N10-N11 176°; C3 on C4 equatorial | 0.000
2: O1-C2-C3-C4 16°; C2-C3-C4-C5 69°; O1-C2-N10-N11 179°; C3 on C4 equatorial | 0.012
3: O1-C2-C3-C4 -79°; C2-C3-C4-C5 -57°; O1-C2-N10-N11 -177°; C3 on C4 equatorial | 0.043
4: O1-C2-C3-C4 101°; C2-C3-C4-C5 179°; O1-C2-N10-N11 178°; C3 on C4 axial | 0.066
5: O1-C2-C3-C4 -9°; C2-C3-C4-C5 166°; O1-C2-N10-N11 180°; C3 on C4 axial | 0.079

**O/N=C(/F)n1nnc2ccc(/C(=C\Cl)Oc3ccns3)c(F)c21**

1: H24-O1-N2-C3 -176°; N2-C3-N5-N6 -115°; C10-C11-C12-C13 -46°; C11-C12-O15-C16 -38°; C12-O15-C16-C17 -30° | 0.000
2: H24-O1-N2-C3 -177°; N2-C3-N5-N6 -122°; C10-C11-C12-C13 127°; C11-C12-O15-C16 -63°; C12-O15-C16-C17 -22° | 0.043
3: H24-O1-N2-C3 -179°; N2-C3-N5-N6 -118°; C10-C11-C12-C13 -124°; C11-C12-O15-C16 65°; C12-O15-C16-C17 -157° | 0.049
4: H24-O1-N2-C3 -180°; N2-C3-N5-N6 -112°; C10-C11-C12-C13 -44°; C11-C12-O15-C16 -39°; C12-O15-C16-C17 161° | 0.067

**O/N=C(\F)n1nnc2ccc(/C(=C/Cl)Oc3ccns3)c(F)c21**

1: H24-O1-N2-C3 179°; N2-C3-N5-N6 -129°; C10-C11-C12-C13 147°; C11-C12-O15-C16 -68°; C12-O15-C16-C17 -19° | 0.000
2: H24-O1-N2-C3 -179°; N2-C3-N5-N6 130°; C10-C11-C12-C13 -151°; C11-C12-O15-C16 74°; C12-O15-C16-C17 -168° | 0.001
3: H24-O1-N2-C3 -179°; N2-C3-N5-N6 130°; C10-C11-C12-C13 -160°; C11-C12-O15-C16 -103°; C12-O15-C16-C17 9° | 0.030
4: H24-O1-N2-C3 180°; N2-C3-N5-N6 -130°; C10-C11-C12-C13 -43°; C11-C12-O15-C16 -49°; C12-O15-C16-C17 151° | 0.044

**O/N=C(\F)n1nnc2ccc(/C(=C\Cl)Oc3ccns3)c(F)c21**

1: H24-O1-N2-C3 -180°; N2-C3-N5-N6 129°; C10-C11-C12-C13 124°; C11-C12-O15-C16 -62°; C12-O15-C16-C17 -23° | 0.000
2: H24-O1-N2-C3 179°; N2-C3-N5-N6 60°; C10-C11-C12-C13 126°; C11-C12-O15-C16 -65°; C12-O15-C16-C17 -21° | 0.008
3: H24-O1-N2-C3 179°; N2-C3-N5-N6 -129°; C10-C11-C12-C13 -49°; C11-C12-O15-C16 -49°; C12-O15-C16-C17 -31° | 0.037
4: H24-O1-N2-C3 -179°; N2-C3-N5-N6 128°; C10-C11-C12-C13 50°; C11-C12-O15-C16 50°; C12-O15-C16-C17 27° | 0.038
5: H24-O1-N2-C3 179°; N2-C3-N5-N6 -130°; C10-C11-C12-C13 -51°; C11-C12-O15-C16 -56°; C12-O15-C16-C17 150° | 0.047